**Tautomeric equilibria (calculated, gas phase, 298.15 K, ±0.02 eV)**

{"tautomer_a": "C=C(O)NCC(O)(C#N)CC(=O)O", "tautomer_b": "CC(=O)NCC(O)(C#N)CC(=O)O", "delta_h_a_to_b_ev": -1.145, "delta_g_a_to_b_ev": -1.147}
{"tautomer_a": "CC(O)=NCC(O)(C#N)C=C(O)O", "tautomer_b": "CC(=O)NCC(O)(C#N)CC(=O)O", "delta_h_a_to_b_ev": -1.490, "delta_g_a_to_b_ev": -1.482}
{"tautomer_a": "CC(O)=NCC(O)(C#N)CC(=O)O", "tautomer_b": "CC(=O)NCC(O)(C#N)CC(=O)O", "delta_h_a_to_b_ev": -0.597, "delta_g_a_to_b_ev": -0.582}
{"tautomer_a": "C=C(O)OC(O)(C#N)CC1CCC1", "tautomer_b": "CC(=O)OC(O)(C#N)CC1CCC1", "delta_h_a_to_b_ev": -1.194, "delta_g_a_to_b_ev": -1.217}
{"tautomer_a": "C=C(O)OC(O)(C#N)Cc1ccncc1", "tautomer_b": "CC(=O)OC(O)(C#N)Cc1ccncc1", "delta_h_a_to_b_ev": -1.170, "delta_g_a_to_b_ev": -1.187}
{"tautomer_a": "C=C(O)OCC(O)(C#N)C(=O)O", "tautomer_b": "CC(=O)OCC(O)(C#N)C(=O)O", "delta_h_a_to_b_ev": -1.238, "delta_g_a_to_b_ev": -1.196}
{"tautomer_a": "C=C(O)OCC(O)(C#N)[N+](=O)[O-]", "tautomer_b": "CC(=O)OCC(O)(C#N)[N+](=O)[O-]", "delta_h_a_to_b_ev": -1.226, "delta_g_a_to_b_ev": -1.188}
{"tautomer_a": "CC(O)(C#N)C(=N)O", "tautomer_b": "CC(O)(C#N)C(N)=O", "delta_h_a_to_b_ev": -0.640, "delta_g_a_to_b_ev": -0.645}